Computed acidities (gas phase, 298.15 K, ±0.6 kcal/mol)

C=CC(OC(=O)CCC#N)c1ccc(C#N)cc1

ion formed	atom	deprotonation enthalpy (kcal/mol)
C=CC(OC(=O)[CH-]CC#N)c1ccc(C#N)cc1	C	347.2
C=CC(OC(=O)C[CH-]C#N)c1ccc(C#N)cc1	C	356.1

C=CC(OC(=O)CCC(=O)O)c1cccs1

ion formed	atom	deprotonation enthalpy (kcal/mol)
C=CC(OC(=O)CCC(=O)[O-])c1cccs1	O	337.0
C=CC(OC(=O)[CH-]CC(=O)O)c1cccs1	C	346.4
C=CC(OC(=O)C[CH-]C(=O)O)c1cccs1	C	359.6

C=CC(OC(=O)CCC(C)=O)C(=O)O

ion formed	atom	deprotonation enthalpy (kcal/mol)
C=CC(OC(=O)CCC(C)=O)C(=O)[O-]	O	328.6
C=CC(OC(=O)[CH-]CC(C)=O)C(=O)O	C	343.0
C=C[C-](OC(=O)CCC(C)=O)C(=O)O	C	346.6

C=CC(OC(=O)CCCO)[N+](=O)[O-]

ion formed	atom	deprotonation enthalpy (kcal/mol)
C=C[C-](OC(=O)CCCO)[N+](=O)[O-]	C	338.7
C=CC(OC(=O)[CH-]CCO)[N+](=O)[O-]	C	346.8

C=CC(OC(=O)CCCl)S(C)(=O)=O

ion formed	atom	deprotonation enthalpy (kcal/mol)
C=C[C-](OC(=O)CCCl)S(C)(=O)=O	C	347.8
C=CC(OC(=O)CCCl)S([CH2-])(=O)=O	C	355.8

C=CC(OC(=O)CCN)c1ccc(C)cc1

ion formed	atom	deprotonation enthalpy (kcal/mol)
C=CC(OC(=O)[CH-]CN)c1ccc(C)cc1	C	362.8
C=CC(OC(=O)CC[NH-])c1ccc(C)cc1	N	386.0

C=CC(OC(=O)CCN)c1ccc([N+](=O)[O-])cc1

ion formed	atom	deprotonation enthalpy (kcal/mol)
C=CC(OC(=O)[CH-]CN)c1ccc([N+](=O)[O-])cc1	C	357.2
C=CC(OC(=O)CC[NH-])c1ccc([N+](=O)[O-])cc1	N	377.0

C=CC(OC(=O)CCc1ccccc1)C1CCC1

ion formed	atom	deprotonation enthalpy (kcal/mol)
C=CC(OC(=O)[CH-]Cc1ccccc1)C1CCC1	C	364.6